Conformers, calculated (gas phase, atoms numbered as in the SMILES, hydrogens last, machine-learned potential, ±0.1 kcal/mol)

Br[C@H](CCCc1ccccc1)C1CC1

conformer: shape | energy above the lowest (kcal/mol)
1: Br1-C2-C3-C4 64°; C2-C3-C4-C5 84°; C3-C4-C5-C6 -59°; C4-C5-C6-C7 -68°; Br1-C2-C12-C13 -149° | 0.00
2: Br1-C2-C3-C4 65°; C2-C3-C4-C5 177°; C3-C4-C5-C6 -62°; C4-C5-C6-C7 -69°; Br1-C2-C12-C13 -149° | 0.33
3: Br1-C2-C3-C4 65°; C2-C3-C4-C5 177°; C3-C4-C5-C6 63°; C4-C5-C6-C7 71°; Br1-C2-C12-C13 -80° | 0.56
4: Br1-C2-C3-C4 59°; C2-C3-C4-C5 53°; C3-C4-C5-C6 173°; C4-C5-C6-C7 80°; Br1-C2-C12-C13 -149° | 0.63

OB(O)[C@H](Br)CCCc1ccccc1

1: H15-O1-B2-O3 -1°; O1-B2-O3-H16 -180°; O1-B2-C4-Br5 -180°; B2-C4-C6-C7 56°; C4-C6-C7-C8 180° | 0.00
2: H15-O1-B2-O3 -178°; O1-B2-O3-H16 -3°; O1-B2-C4-Br5 92°; B2-C4-C6-C7 -65°; C4-C6-C7-C8 164° | 1.20
3: H15-O1-B2-O3 -1°; O1-B2-O3-H16 174°; O1-B2-C4-Br5 -153°; B2-C4-C6-C7 -66°; C4-C6-C7-C8 -179° | 1.35

C[Si](C)(C)[C@@H]1CC[C@@H](c2cccs2)CC1

1: C1-Si2-C5-C6 -178°; C7-C8-C9-C10 -118°; Si2 on C5 equatorial; C9 on C8 equatorial | 0.00
2: C1-Si2-C5-C6 -67°; C7-C8-C9-C10 -119° | 6.36
3: C1-Si2-C5-C6 73°; C7-C8-C9-C10 37° | 6.70

CC(=O)ONC(=O)NS

1: C1-C2-O4-N5 172°; C2-O4-N5-C6 -72°; O4-N5-C6-O7 -18°; N5-C6-N8-S9 -12°; C6-N8-S9-H15 90° | 0.00
2: C1-C2-O4-N5 -179°; C2-O4-N5-C6 110°; O4-N5-C6-O7 -161°; N5-C6-N8-S9 176°; C6-N8-S9-H15 -79° | 1.18
3: C1-C2-O4-N5 174°; C2-O4-N5-C6 -91°; O4-N5-C6-O7 21°; N5-C6-N8-S9 0°; C6-N8-S9-H15 -78° | 2.10
4: C1-C2-O4-N5 -171°; C2-O4-N5-C6 -95°; O4-N5-C6-O7 -136°; N5-C6-N8-S9 179°; C6-N8-S9-H15 -66°; hydrogen bond N8-H···O3 2.04 Å | 2.24
5: C1-C2-O4-N5 -178°; C2-O4-N5-C6 -121°; O4-N5-C6-O7 143°; N5-C6-N8-S9 -31°; C6-N8-S9-H15 106°; hydrogen bond N5-H···O3 2.00 Å | 4.28